# Conformers (calculated, gas phase, atoms numbered as in the SMILES, hydrogens last, from a machine-learned potential, ±0.4 kJ/mol)

## COC(=O)C(=O)/C=C/[C@@H](O)C=O

conformer: shape | ΔE (kJ/mol)
- 1: C1-O2-C3-O4 0°; O2-C3-C5-O6 -5°; C3-C5-C7-C8 180°; C7-C8-C9-O10 -4°; C8-C9-O10-H19 125°; hydrogen bond O10-H···O12 2.04 Å | 0.0
- 2: C1-O2-C3-O4 -1°; O2-C3-C5-O6 -37°; C3-C5-C7-C8 0°; C7-C8-C9-O10 -2°; C8-C9-O10-H19 125°; hydrogen bond O10-H···O12 2.04 Å | 2.7
- 3: C1-O2-C3-O4 -1°; O2-C3-C5-O6 -43°; C3-C5-C7-C8 -3°; C7-C8-C9-O10 137°; C8-C9-O10-H19 124°; hydrogen bond O10-H···O12 2.03 Å | 5.2
- 4: C1-O2-C3-O4 1°; O2-C3-C5-O6 39°; C3-C5-C7-C8 3°; C7-C8-C9-O10 142°; C8-C9-O10-H19 122°; hydrogen bond O10-H···O12 2.04 Å | 7.0

## NN[C@@H]1SCC[C@@H]2OCCCC[C@H](OC(=O)c3ccccn3)[C@H]21

- 1: H24-N1-N2-C3 -82°; N1-N2-C3-S4 -67°; C12-C13-O14-C15 143°; C13-O14-C15-O16 -9°; O14-C15-C17-C18 176°; N2 on C3 equatorial; O8 on C7 equatorial; C13 on C23 equatorial | 0.0
- 2: H24-N1-N2-C3 -71°; N1-N2-C3-S4 78°; C12-C13-O14-C15 77°; C13-O14-C15-O16 -6°; O14-C15-C17-C18 167°; N2 on C3 equatorial; O8 on C7 equatorial; C13 on C23 equatorial; hydrogen bond N2-H···N22 2.24 Å | 4.4
- 3: H24-N1-N2-C3 38°; N1-N2-C3-S4 -67°; C12-C13-O14-C15 79°; C13-O14-C15-O16 -6°; O14-C15-C17-C18 160° | 5.4
- 4: H24-N1-N2-C3 78°; N1-N2-C3-S4 -68°; C12-C13-O14-C15 82°; C13-O14-C15-O16 -3°; O14-C15-C17-C18 178°; N2 on C3 equatorial; O8 on C7 equatorial; C13 on C23 equatorial | 7.7
- 5: H24-N1-N2-C3 -32°; N1-N2-C3-S4 -71°; C12-C13-O14-C15 81°; C13-O14-C15-O16 -2°; O14-C15-C17-C18 -1° | 14.2

## NN[C@@H]1SCC[C@H]2OCCCC[C@@H](OC(=O)c3ccccn3)[C@H]12

- 1: H24-N1-N2-C3 77°; N1-N2-C3-S4 -77°; C12-C13-O14-C15 -86°; C13-O14-C15-O16 8°; O14-C15-C17-C18 -165°; N2 on C3 axial; O8 on C7 equatorial; C13 on C23 equatorial | 0.0
- 2: H24-N1-N2-C3 169°; N1-N2-C3-S4 -69°; C12-C13-O14-C15 -122°; C13-O14-C15-O16 -2°; O14-C15-C17-C18 172°; N2 on C3 axial; O8 on C7 equatorial; C13 on C23 equatorial; hydrogen bond N2-H···O16 2.17 Å | 5.5
- 3: H24-N1-N2-C3 164°; N1-N2-C3-S4 -69°; C12-C13-O14-C15 -81°; C13-O14-C15-O16 -1°; O14-C15-C17-C18 -8°; N2 on C3 axial; O8 on C7 equatorial; C13 on C23 equatorial | 12.6
- 4: H24-N1-N2-C3 79°; N1-N2-C3-S4 -68°; C12-C13-O14-C15 64°; C13-O14-C15-O16 -2°; O14-C15-C17-C18 -7°; N2 on C3 axial; O8 on C7 equatorial; C13 on C23 equatorial | 14.6
- 5: H24-N1-N2-C3 79°; N1-N2-C3-S4 -69°; C12-C13-O14-C15 65°; C13-O14-C15-O16 -1°; O14-C15-C17-C18 -3°; N2 on C3 axial; O8 on C7 equatorial; C13 on C23 equatorial | 16.5

## C[C@@H]1C[C@@]1(NC(=O)c1cccnc1)SC[C@@H]1CC[C@@H]2CC[C@H]2O1

- 1: C3-C4-N5-C6 67°; C4-N5-C6-O7 -11°; N5-C6-C8-C9 26°; C3-C4-S14-C15 134°; C4-S14-C15-C16 87°; hydrogen bond N5-H···O23 2.01 Å | 0.0
- 2: C3-C4-N5-C6 -141°; C4-N5-C6-O7 8°; N5-C6-C8-C9 155°; C3-C4-S14-C15 128°; C4-S14-C15-C16 146°; C15 on C16 axial; C20 on C19 equatorial; C21 on C22 equatorial | 6.7
- 3: C3-C4-N5-C6 62°; C4-N5-C6-O7 -12°; N5-C6-C8-C9 162°; C3-C4-S14-C15 165°; C4-S14-C15-C16 -53°; hydrogen bond N5-H···O23 2.00 Å | 7.2
- 4: C3-C4-N5-C6 40°; C4-N5-C6-O7 -6°; N5-C6-C8-C9 156°; C3-C4-S14-C15 -61°; C4-S14-C15-C16 -55° | 13.9

## C[C@@H]1C[C@@]1(NC(=O)c1cccnc1)SC[C@@H]1CC[C@H]2CC[C@@H]2O1

- 1: C3-C4-N5-C6 71°; C4-N5-C6-O7 -11°; N5-C6-C8-C9 -152°; C3-C4-S14-C15 133°; C4-S14-C15-C16 76°; C15 on C16 equatorial; C20 on C19 equatorial; C21 on C22 equatorial; hydrogen bond N5-H···O23 2.03 Å | 0.0
- 2: C3-C4-N5-C6 54°; C4-N5-C6-O7 -3°; N5-C6-C8-C9 -162°; C3-C4-S14-C15 -86°; C4-S14-C15-C16 66°; C15 on C16 equatorial; C20 on C19 equatorial; C21 on C22 equatorial | 16.9

## C[C@@H]1C[C@@]1(NC(=O)c1cccnc1)SC[C@H]1CC[C@@H]2CC[C@@H]2O1

- 1: C3-C4-N5-C6 57°; C4-N5-C6-O7 -4°; N5-C6-C8-C9 -155°; C3-C4-S14-C15 -72°; C4-S14-C15-C16 -117° | 0.0
- 2: C3-C4-N5-C6 -145°; C4-N5-C6-O7 16°; N5-C6-C8-C9 -21°; C3-C4-S14-C15 -65°; C4-S14-C15-C16 -78°; hydrogen bond N5-H···O23 1.94 Å | 1.3
- 3: C3-C4-N5-C6 43°; C4-N5-C6-O7 -170°; N5-C6-C8-C9 41°; C3-C4-S14-C15 172°; C4-S14-C15-C16 -66°; hydrogen bond N5-H···O23 2.13 Å | 4.2
- 4: C3-C4-N5-C6 66°; C4-N5-C6-O7 -8°; N5-C6-C8-C9 -160°; C3-C4-S14-C15 152°; C4-S14-C15-C16 -58° | 7.1
- 5: C3-C4-N5-C6 -177°; C4-N5-C6-O7 -153°; N5-C6-C8-C9 30°; C3-C4-S14-C15 -61°; C4-S14-C15-C16 -78° | 9.0